Conformers (computed, gas phase, atoms numbered as in the SMILES, hydrogens last, ±0.004 eV)

N#CCOCc1ccncc1

conformer,shape,ΔE (eV)
1,C2-C3-O4-C5 62°; C3-O4-C5-C6 64°; O4-C5-C6-C7 50°,0.000
2,C2-C3-O4-C5 65°; C3-O4-C5-C6 176°; O4-C5-C6-C7 -6°,0.038
3,C2-C3-O4-C5 67°; C3-O4-C5-C6 -180°; O4-C5-C6-C7 83°,0.057
4,C2-C3-O4-C5 -179°; C3-O4-C5-C6 -68°; O4-C5-C6-C7 -41°,0.076
5,C2-C3-O4-C5 -180°; C3-O4-C5-C6 -180°; O4-C5-C6-C7 177°,0.099

19
N#CCOCc1ccncc1 conformer 1, 0.000 eV
N -2.83 -2.37 -1.06
C -2.20 -2.05 -0.16
C -1.35 -1.61 0.97
O -0.00 -1.97 0.78
C 0.59 -1.37 -0.36
C 0.66 0.13 -0.26
C 1.18 0.74 0.88
C 1.23 2.12 0.94
N 0.80 2.92 -0.04
C 0.31 2.33 -1.13
C 0.21 0.95 -1.28
H -1.68 -2.10 1.88
H -1.47 -0.53 1.09
H 1.59 -1.80 -0.41
H 0.04 -1.66 -1.26
H 1.54 0.14 1.71
H 1.63 2.62 1.82
H -0.04 2.99 -1.92
H -0.22 0.53 -2.18

19
N#CCOCc1ccncc1 conformer 2, 0.038 eV
N -1.59 -1.96 3.54
C -0.84 -2.19 2.69
C 0.13 -2.46 1.61
O -0.04 -1.60 0.52
C 0.23 -0.25 0.84
C 0.12 0.60 -0.39
C -0.10 0.06 -1.65
C -0.18 0.93 -2.74
N -0.06 2.25 -2.65
C 0.14 2.76 -1.43
C 0.24 1.98 -0.28
H 1.14 -2.38 2.03
H -0.02 -3.47 1.25
H 1.25 -0.17 1.25
H -0.47 0.10 1.60
H -0.21 -1.00 -1.79
H -0.35 0.53 -3.73
H 0.23 3.83 -1.37
H 0.40 2.45 0.68

19
N#CCOCc1ccncc1 conformer 3, 0.057 eV
N 1.73 -3.03 -2.52
C 2.04 -2.40 -1.60
C 2.41 -1.58 -0.43
O 1.54 -0.50 -0.23
C 0.23 -0.92 0.12
C -0.61 0.31 0.29
C -1.19 0.93 -0.81
C -1.94 2.08 -0.61
N -2.14 2.64 0.59
C -1.58 2.03 1.64
C -0.82 0.87 1.54
H 2.44 -2.24 0.45
H 3.41 -1.17 -0.58
H 0.26 -1.50 1.05
H -0.18 -1.56 -0.67
H -1.06 0.53 -1.81
H -2.40 2.59 -1.45
H -1.76 2.49 2.60
H -0.39 0.43 2.43

19
N#CCOCc1ccncc1 conformer 4, 0.076 eV
N 2.54 -2.67 -2.80
C 2.03 -1.77 -2.30
C 1.42 -0.61 -1.64
O 0.04 -0.62 -1.92
C -0.62 0.50 -1.33
C -0.66 0.43 0.17
C -0.92 -0.77 0.83
C -0.96 -0.78 2.22
N -0.77 0.30 2.97
C -0.52 1.45 2.34
C -0.45 1.56 0.95
H 1.61 -0.67 -0.57
H 1.89 0.30 -2.02
H -1.63 0.47 -1.73
H -0.14 1.43 -1.65
H -1.07 -1.68 0.27
H -1.16 -1.70 2.75
H -0.37 2.32 2.96
H -0.24 2.52 0.50

N#Cc1ccc(COCC(=O)O)cc1

conformer,shape,ΔE (eV)
1,C5-C6-C7-O8 -135°; C6-C7-O8-C9 67°; C7-O8-C9-C10 74°; O8-C9-C10-O11 -5°; C9-C10-O12-H21 180°,0.000
2,C5-C6-C7-O8 -120°; C6-C7-O8-C9 -160°; C7-O8-C9-C10 77°; O8-C9-C10-O11 -1°; C9-C10-O12-H21 -179°,0.001
3,C5-C6-C7-O8 45°; C6-C7-O8-C9 -174°; C7-O8-C9-C10 -73°; O8-C9-C10-O11 4°; C9-C10-O12-H21 180°,0.024
4,C5-C6-C7-O8 49°; C6-C7-O8-C9 67°; C7-O8-C9-C10 175°; O8-C9-C10-O11 177°; C9-C10-O12-H21 0°; hydrogen bond O12-H···O8 1.93 Å,0.048
5,C5-C6-C7-O8 -45°; C6-C7-O8-C9 169°; C7-O8-C9-C10 -76°; O8-C9-C10-O11 170°; C9-C10-O12-H21 -178°,0.057

N#Cc1ccc(COCCC(=O)O)cc1

conformer,shape,ΔE (eV)
1,C5-C6-C7-O8 -134°; C6-C7-O8-C9 68°; C7-O8-C9-C10 170°; O8-C9-C10-C11 -69°; C9-C10-C11-O12 -33°,0.000
2,C5-C6-C7-O8 132°; C6-C7-O8-C9 169°; C7-O8-C9-C10 -169°; O8-C9-C10-C11 68°; C9-C10-C11-O12 22°,0.004
3,C5-C6-C7-O8 -133°; C6-C7-O8-C9 73°; C7-O8-C9-C10 -171°; O8-C9-C10-C11 63°; C9-C10-C11-O12 -129°,0.027
4,C5-C6-C7-O8 165°; C6-C7-O8-C9 175°; C7-O8-C9-C10 -176°; O8-C9-C10-C11 57°; C9-C10-C11-O12 -128°,0.030
5,C5-C6-C7-O8 79°; C6-C7-O8-C9 -179°; C7-O8-C9-C10 -179°; O8-C9-C10-C11 180°; C9-C10-C11-O12 1°,0.044

N#Cc1ccc(COCCCO)cc1

conformer,shape,ΔE (eV)
1,C5-C6-C7-O8 -36°; C6-C7-O8-C9 -72°; C7-O8-C9-C10 173°; O8-C9-C10-C11 -61°; C9-C10-C11-O12 72°; hydrogen bond O12-H···O8 1.96 Å,0.000
2,C5-C6-C7-O8 -41°; C6-C7-O8-C9 -71°; C7-O8-C9-C10 178°; O8-C9-C10-C11 59°; C9-C10-C11-O12 -73°; hydrogen bond O12-H···O8 2.01 Å,0.019
3,C5-C6-C7-O8 -125°; C6-C7-O8-C9 -175°; C7-O8-C9-C10 179°; O8-C9-C10-C11 -59°; C9-C10-C11-O12 73°; hydrogen bond O12-H···O8 1.99 Å,0.036
4,C5-C6-C7-O8 -20°; C6-C7-O8-C9 -73°; C7-O8-C9-C10 -179°; O8-C9-C10-C11 -59°; C9-C10-C11-O12 -58°,0.046
5,C5-C6-C7-O8 -91°; C6-C7-O8-C9 -174°; C7-O8-C9-C10 77°; O8-C9-C10-C11 56°; C9-C10-C11-O12 -68°; hydrogen bond O12-H···O8 2.03 Å,0.052